**Isomers, calculated (isolated molecules, 298.15 K)**

C8H14O3 (±0.5 kcal/mol)

isomer                    relative enthalpy (kcal/mol)
C=C(C)CC(=O)C[C@@H](O)OC  0.0
C=CCC(OC)(OC)C(C)=O       16.2
C#CCC(COC)(OC)OC          52.2

C11H21N3O2 (±0.7 kcal/mol)

isomer                                         relative enthalpy (kcal/mol)
CN[C@@H]1NC[C@@H](C(=O)OC)[C@@H]2CCNC[C@@H]12  19.9
N[C@@H]1CCCCN1C(=O)N[C@H]1CC[C@@H](O)C1        0.0

C9H15O2P (±0.5 kcal/mol)

isomer                           relative enthalpy (kcal/mol)
C=C(C)[C@@H](O)/C=C/C(=O)P(C)C   14.8
CP(C)[C@@H]1C[C@H]1/C=C/CC(=O)O  0.0

C11H12O3 (±0.2 kcal/mol)

isomer                           relative enthalpy (kcal/mol)
O=C1OC[C@@H](c2ccccc2)[C@H]1CO   1.0
O=C1OC[C@@H](c2ccccc2)[C@@H]1CO  0.0

C8H17O2PS2 (±0.2 kcal/mol)

isomer                             relative enthalpy (kcal/mol)
CP(C)[C@@H]1CCSC[C@H]1S(C)(=O)=O   0.0
CP(C)[C@@H]1CCSC[C@@H]1S(C)(=O)=O  0.2

C15H11N7O2 (±0.3 kcal/mol)

isomer                                          relative enthalpy (kcal/mol)
CC(=O)N/C(=C(\C#N)c1cc[nH]n1)c1ccnc2nc(O)cnc12  5.0
CC(=O)N/C(=C(/C#N)c1cc[nH]n1)c1ccnc2nc(O)cnc12  0.0

C10H11NO3 (±0.6 kcal/mol)

isomer                        relative enthalpy (kcal/mol)
COC(=O)CC(=N)Oc1ccccc1        2.2
O/N=C(/COc1ccccc1)[C@@H]1CO1  73.6
CC(=O)O[C@@H](CC=O)c1ccncc1   0.0

C14H26N4O3S2 (±0.3 kcal/mol)

isomer                                                              relative enthalpy (kcal/mol)
NN[C@@H]1CCSC[C@H](S(=O)(=O)N[C@@]23CC[C@H](C(N)=O)C[C@@H]2C3)C1    1.9
NN[C@@H]1CCSC[C@@H](S(=O)(=O)N[C@@]23CC[C@@H](C(N)=O)C[C@H]2C3)C1   24.6
NN[C@@H]1CCSC[C@@H](S(=O)(=O)N[C@@]23CC[C@@H](C(N)=O)C[C@@H]2C3)C1  0.0